Computed geometry (isolated molecules, Å, at the energy minimum):

7
C2H2FNO
O -0.61 2.51 0.45
F 0.54 -0.37 -1.42
H -0.42 -1.70 -0.27
C -0.48 1.36 0.48
N -0.43 0.15 0.61
H 1.17 -1.12 0.32
C 0.23 -0.84 -0.16
SMILES: O=C=NCF

16
C8H5BrClN
H 1.54 -2.35 -0.40
Cl -2.19 0.61 -3.15
C 1.65 -1.20 1.37
H -0.89 2.14 1.26
C 0.30 -0.64 -0.33
C -0.41 -0.58 -1.53
H 2.38 -1.79 1.90
C -1.28 0.48 -1.68
C 0.13 0.33 0.69
Br 1.22 0.84 3.37
C -0.76 1.39 0.50
N 1.22 -1.56 0.11
C 1.01 -0.06 1.75
C -1.46 1.46 -0.69
H -0.29 -1.32 -2.31
H -2.16 2.26 -0.87
SMILES: Clc1ccc2c(Br)c[nH]c2c1